Conformers of CC(C)(COC(F)(F)F)c1ccn[nH]1 (calculated, isolated molecules, atoms numbered as in the SMILES, hydrogens last, ±0.1 kcal/mol)

| conformer | shape | ΔE (kcal/mol) |
| --- | --- | --- |
| 1 | C1-C2-C4-O5 -176°; C2-C4-O5-C6 176°; C4-O5-C6-F7 -62°; C1-C2-C10-C11 10°; hydrogen bond N14-H···O5 2.27 Å | 0.00 |
| 2 | C1-C2-C4-O5 -57°; C2-C4-O5-C6 -175°; C4-O5-C6-F7 -59°; C1-C2-C10-C11 -113° | 0.04 |
| 3 | C1-C2-C4-O5 62°; C2-C4-O5-C6 -178°; C4-O5-C6-F7 -60°; C1-C2-C10-C11 24° | 1.28 |
| 4 | C1-C2-C4-O5 61°; C2-C4-O5-C6 180°; C4-O5-C6-F7 -60°; C1-C2-C10-C11 119° | 1.81 |
| 5 | C1-C2-C4-O5 175°; C2-C4-O5-C6 168°; C4-O5-C6-F7 177°; C1-C2-C10-C11 104° | 2.03 |